## Electron affinities of radicals, calculated (isolated molecules, 298.15 K, from a machine-learned potential, ±0.5 kcal/mol)

radical: anion, electron affinity (kcal/mol)
CC(C)(C[NH])S(C)(=O)=O: CC(C)(C[NH-])S(C)(=O)=O, 35.7
[CH2]S(=O)(=O)C(C)(C)CN: [CH2-]S(=O)(=O)C(C)(C)CN, 55.4